# Computed enthalpies of isomers (gas phase, 298.15 K)

## C13H14O3 (±0.3 kcal/mol)

isomer: enthalpy above the lowest of these (kcal/mol)
COC(=O)c1cccc(/C=C/CC(C)=O)c1: 0.0
COC(=O)c1cccc(/C=C\CC(C)=O)c1: 1.2

## C6H8BrNOS (±0.5 kcal/mol)

N[C@@](O)(CBr)c1cccs1: 0.0
CCn1cc(O)c(Br)c1S: 14.4
C=C[C@@H](Br)S/C=C\C(N)=O: 16.8

## C8H12BrF3N2O2S (±0.3 kcal/mol)

O=C(O)[C@@H]1CCCCS[C@]1(Br)NNC(F)(F)F: 0.0
O=C(O)[C@@H]1CCCCS[C@@]1(Br)NNC(F)(F)F: 3.0

## C10H12O2S (±0.2 kcal/mol)

O=C1[C@@H](CO)CC[C@@H]1c1cccs1: 0.0
O=C1[C@@H](CO)CC[C@H]1c1cccs1: 0.2

## C6H8N2O (±0.4 kcal/mol)

CC(=O)N/C(C)=C\C#N: 0.0
CC(=O)N/C=C(/C)C#N: 0.1
C/C(=C/CC#N)C(N)=O: 3.9
N#CC/C=C\CC(N)=O: 5.4
CC(=O)N/C=C\CC#N: 6.2
CC(=O)NC/C=C\C#N: 8.5
C=C/N=C/C=C/C(N)=O: 22.5
N#CCC(=O)/C=C/CN: 24.5
N#C[C@@H](C=O)/C=C/CN: 33.0
C=C[C@@H](N)O/C=C/C#N: 38.5
N#CC/N=C/C=C/CO: 39.3
CO/C=C/C=N/CC#N: 43.1

## C10H8ClNOS (±0.6 kcal/mol)

N#Cc1ccc(CSC(=O)CCl)cc1: 0.0
N#Cc1ccc(COC(=S)CCl)cc1: 12.9
N#CCOC(=S)Cc1ccc(Cl)cc1: 15.8
CSc1cc(-c2ccc(Cl)cc2)on1: 25.4
CSc1cc(-c2ccc(Cl)cc2)no1: 27.6

## C16H26ClF2NO2 (±0.3 kcal/mol)

FC(F)[C@@H]1C[C@@H]2CN[C@@H](OCC3CCCCC3)[C@@H](Cl)[C@H]2CO1: 0.0
FC(F)[C@@H]1C[C@H]2CN[C@@H](OCC3CCCCC3)[C@@H](Cl)[C@@H]2CO1: 0.3
FC(F)[C@@H]1C[C@@H]2CN[C@H](OCC3CCCCC3)[C@H](Cl)[C@H]2CO1: 3.1
FC(F)[C@@H]1C[C@@H]2CN[C@@H](OCC3CCCCC3)[C@H](Cl)[C@@H]2CO1: 8.1

## C5H11NOSi (±0.4 kcal/mol)

C=C[SiH2]CNC(C)=O: 0.0
C=CCC[SiH2]C(N)=O: 0.5
N#C[C@@H]([SiH3])CCCO: 8.7
CC(=O)N[C@@H]1C[C@@H]1[SiH3]: 9.6
CCC[C@@](O)([SiH3])C#N: 12.2
NC/C=C/[C@@H]([SiH3])C=O: 22.7
CC#CC[C@@](N)(O)[SiH3]: 37.9
C=C([SiH3])CO/C=C\N: 38.3